# Heats of reaction, computed (isolated molecules, 298.15 K, ±0.6 kcal/mol)

{"reaction": "C1CCC2CNC2CC1 + chlorine, ClCl ⇌ ClC1NC2CCCCCC12 + hydrogen chloride, Cl", "type": "chlorination of a saturated carbon", "reaction_enthalpy_kcal_per_mol": -35.8, "delta_g_kcal_per_mol": -35.3}
{"reaction": "C1CCC2CNC2CC1 + chlorine, ClCl ⇌ ClC1CCCC2NCC2C1 + hydrogen chloride, Cl", "type": "chlorination of a saturated carbon", "reaction_enthalpy_kcal_per_mol": -31.9, "delta_g_kcal_per_mol": -31.3}
{"reaction": "C1CCC2CNC3CCCCC23NC1 + chlorine, ClCl ⇌ ClC1CCC2NCC3CCCCNC32C1 + hydrogen chloride, Cl", "type": "chlorination of a saturated carbon", "reaction_enthalpy_kcal_per_mol": -31.1, "delta_g_kcal_per_mol": -30.5}
{"reaction": "C1CCC2CNC3CCCCC23NC1 + chlorine, ClCl ⇌ ClC1CCCNC23CCCCC2NCC13 + hydrogen chloride, Cl", "type": "chlorination of a saturated carbon", "reaction_enthalpy_kcal_per_mol": -31.2, "delta_g_kcal_per_mol": -30.5}
{"reaction": "C1CCC2CNCC2C1 + chlorine, ClCl ⇌ ClC1CCC2CNCC2C1 + hydrogen chloride, Cl", "type": "chlorination of a saturated carbon", "reaction_enthalpy_kcal_per_mol": -32.5, "delta_g_kcal_per_mol": -31.6}
{"reaction": "C1CCC2CNCC2C1 + chlorine, ClCl ⇌ ClC1CCCC2CNCC12 + hydrogen chloride, Cl", "type": "chlorination of a saturated carbon", "reaction_enthalpy_kcal_per_mol": -32.7, "delta_g_kcal_per_mol": -32.1}
{"reaction": "C1CCC2CNCCC2COC1 + chlorine, ClCl ⇌ ClC1CC2COCCCCC2CN1 + hydrogen chloride, Cl", "type": "chlorination of a saturated carbon", "reaction_enthalpy_kcal_per_mol": -34.6, "delta_g_kcal_per_mol": -33.9}
{"reaction": "C1CCC2CNCCC2COC1 + chlorine, ClCl ⇌ ClC12CCNCC1CCCCOC2 + hydrogen chloride, Cl", "type": "chlorination of a saturated carbon", "reaction_enthalpy_kcal_per_mol": -32.5, "delta_g_kcal_per_mol": -31.7}
{"reaction": "C1CCC2COC2CC1 + chlorine, ClCl ⇌ ClC1CCCC2OCC2C1 + hydrogen chloride, Cl", "type": "chlorination of a saturated carbon", "reaction_enthalpy_kcal_per_mol": -31.6, "delta_g_kcal_per_mol": -30.8}
{"reaction": "C1CCC2COC2CC1 + chlorine, ClCl ⇌ ClC1CCCC2COC2C1 + hydrogen chloride, Cl", "type": "chlorination of a saturated carbon", "reaction_enthalpy_kcal_per_mol": -31.0, "delta_g_kcal_per_mol": -30.4}